**Computed torsional profiles (isolated molecules, the rest relaxed at each angle, atoms numbered as in the SMILES, hydrogens last, machine-learned potential, ±0.1 kcal/mol)**

**C/C(=C/C(C)C)C(C)C**

C1-C2-C7-C8 angle (degrees): energy (kcal/mol)
-150: 6.1
-120: 5.9
-90: 1.0
-60: 0.0
-30: 1.7
0: 4.6
30: 1.7
60: 0.0
90: 1.0
120: 5.9
150: 6.1
180: 9.3

**CC#CC[C@@H](S)Cl**

C3-C4-C5-S6 angle (degrees): energy (kcal/mol)
-150: 4.8
-120: 7.1
-90: 3.0
-60: 0.0
-30: 2.9
0: 6.1
30: 3.5
60: 0.8
90: 2.7
120: 4.7
150: 2.2
180: 1.1

**COC(=O)n1cccc1**

O2-C3-N5-C6 angle (degrees): energy (kcal/mol)
-150: 1.9
-120: 6.9
-90: 12.1
-60: 6.3
-30: 1.6
0: 0.0
30: 1.6
60: 6.3
90: 12.1
120: 6.9
150: 1.9
180: 0.0

**CC(=O)O[C@@H]1C=CCCC1**

C1-C2-O4-C5 angle (degrees): energy (kcal/mol)
-150: 2.4
-120: 8.3
-90: 13.9
-60: 11.8
-30: 9.4
0: 7.7
30: 8.2
60: 10.9
90: 12.6
120: 9.0
150: 2.6
180: 0.0

**CC(C)C1=CCC[C@@H]1Cl**

C1-C2-C4-C5 angle (degrees): energy (kcal/mol)
-150: 1.4
-120: 1.2
-90: 1.8
-60: 2.8
-30: 1.1
0: 0.0
30: 0.6
60: 1.5
90: 1.5
120: 1.2
150: 2.1
180: 2.6

**FC(F)CN=C=S**

F1-C2-C4-N5 angle (degrees): energy (kcal/mol)
-150: 1.1
-120: 2.7
-90: 0.9
-60: 0.0
-30: 2.8
0: 5.1
30: 2.8
60: 0.0
90: 0.9
120: 2.7
150: 1.1
180: 0.0